## Conformers, calculated (gas phase, atoms numbered as in the SMILES, hydrogens last, from a machine-learned potential, ±0.4 kJ/mol)

### COC[C@@H](CO)C[N+](=O)[O-]

conformer: shape | ΔE (kJ/mol)
- 1: C1-O2-C3-C4 -174°; O2-C3-C4-C5 -57°; C3-C4-C5-O6 74°; C4-C5-O6-H19 -53°; C3-C4-C7-N8 65°; hydrogen bond O6-H···O2 2.01 Å | 0.00
- 2: C1-O2-C3-C4 180°; O2-C3-C4-C5 -61°; C3-C4-C5-O6 72°; C4-C5-O6-H19 -52°; C3-C4-C7-N8 169°; hydrogen bond O6-H···O2 2.03 Å | 4.49
- 3: C1-O2-C3-C4 -178°; O2-C3-C4-C5 61°; C3-C4-C5-O6 175°; C4-C5-O6-H19 -84°; C3-C4-C7-N8 -68°; hydrogen bond O6-H···O10 2.24 Å | 6.85
- 4: C1-O2-C3-C4 -172°; O2-C3-C4-C5 -60°; C3-C4-C5-O6 -175°; C4-C5-O6-H19 -175°; C3-C4-C7-N8 61° | 7.22
- 5: C1-O2-C3-C4 179°; O2-C3-C4-C5 176°; C3-C4-C5-O6 59°; C4-C5-O6-H19 162°; C3-C4-C7-N8 177° | 7.81

### COC[C@@H](CO)Cc1ccc(C#N)cc1

- 1: C1-O2-C3-C4 180°; O2-C3-C4-C5 -59°; C3-C4-C5-O6 74°; C4-C5-O6-H24 -50°; C3-C4-C7-C8 174°; hydrogen bond O6-H···O2 2.00 Å | 0.00
- 2: C1-O2-C3-C4 -179°; O2-C3-C4-C5 -65°; C3-C4-C5-O6 70°; C4-C5-O6-H24 -45°; C3-C4-C7-C8 56°; hydrogen bond O6-H···O2 2.01 Å | 1.12
- 3: C1-O2-C3-C4 180°; O2-C3-C4-C5 -68°; C3-C4-C5-O6 -63°; C4-C5-O6-H24 173°; C3-C4-C7-C8 57° | 6.93
- 4: C1-O2-C3-C4 -178°; O2-C3-C4-C5 -66°; C3-C4-C5-O6 -172°; C4-C5-O6-H24 -175°; C3-C4-C7-C8 59° | 7.03
- 5: C1-O2-C3-C4 -179°; O2-C3-C4-C5 57°; C3-C4-C5-O6 -73°; C4-C5-O6-H24 48°; C3-C4-C7-C8 170°; hydrogen bond O6-H···O2 1.98 Å | 7.56

### COC[C@@H](CO)c1ccc(C#N)cc1

- 1: C1-O2-C3-C4 -180°; O2-C3-C4-C5 57°; C3-C4-C5-O6 -73°; C4-C5-O6-H23 49°; C3-C4-C7-C8 113°; hydrogen bond O6-H···O2 1.97 Å | 0.00
- 2: C1-O2-C3-C4 -176°; O2-C3-C4-C5 -44°; C3-C4-C5-O6 -47°; C4-C5-O6-H23 76°; C3-C4-C7-C8 122° | 2.44
- 3: C1-O2-C3-C4 79°; O2-C3-C4-C5 57°; C3-C4-C5-O6 -68°; C4-C5-O6-H23 54°; C3-C4-C7-C8 118°; hydrogen bond O6-H···O2 2.00 Å | 4.17
- 4: C1-O2-C3-C4 -178°; O2-C3-C4-C5 -55°; C3-C4-C5-O6 -170°; C4-C5-O6-H23 -67°; C3-C4-C7-C8 122° | 4.77
- 5: C1-O2-C3-C4 75°; O2-C3-C4-C5 42°; C3-C4-C5-O6 43°; C4-C5-O6-H23 -73°; C3-C4-C7-C8 102°; hydrogen bond O6-H···O2 2.29 Å | 5.11

### COC[C@@H](F)CO

- 1: C1-O2-C3-C4 177°; O2-C3-C4-F5 170°; C3-C4-C6-O7 -60°; C4-C6-O7-H16 -59° | 0.00
- 2: C1-O2-C3-C4 -178°; O2-C3-C4-F5 177°; C3-C4-C6-O7 -179°; C4-C6-O7-H16 56° | 1.10
- 3: C1-O2-C3-C4 176°; O2-C3-C4-F5 -72°; C3-C4-C6-O7 176°; C4-C6-O7-H16 60° | 2.13
- 4: C1-O2-C3-C4 -174°; O2-C3-C4-F5 72°; C3-C4-C6-O7 -56°; C4-C6-O7-H16 -61° | 3.15
- 5: C1-O2-C3-C4 175°; O2-C3-C4-F5 -81°; C3-C4-C6-O7 49°; C4-C6-O7-H16 -76° | 3.18

### COC[C@@H]([SiH3])CO

- 1: C1-O2-C3-C4 178°; O2-C3-C4-Si5 178°; C3-C4-C6-O7 72°; C4-C6-O7-H19 -46°; hydrogen bond O7-H···O2 1.97 Å | 0.00
- 2: C1-O2-C3-C4 180°; O2-C3-C4-Si5 -65°; C3-C4-C6-O7 -78°; C4-C6-O7-H19 51°; hydrogen bond O7-H···O2 2.06 Å | 0.28
- 3: C1-O2-C3-C4 180°; O2-C3-C4-Si5 -51°; C3-C4-C6-O7 64°; C4-C6-O7-H19 -174° | 5.56
- 4: C1-O2-C3-C4 -179°; O2-C3-C4-Si5 45°; C3-C4-C6-O7 57°; C4-C6-O7-H19 -180° | 8.28
- 5: C1-O2-C3-C4 179°; O2-C3-C4-Si5 -179°; C3-C4-C6-O7 -171°; C4-C6-O7-H19 -180° | 8.69

### COCC[C@@H](C=O)CO

- 1: C1-O2-C3-C4 -176°; O2-C3-C4-C5 -73°; C3-C4-C5-C6 -63°; C4-C5-C6-O7 -10°; C4-C5-C8-O9 -74°; hydrogen bond O9-H···O2 1.82 Å | 0.00
- 2: C1-O2-C3-C4 179°; O2-C3-C4-C5 -55°; C3-C4-C5-C6 178°; C4-C5-C6-O7 119°; C4-C5-C8-O9 -56°; hydrogen bond O9-H···O7 2.23 Å | 2.29
- 3: C1-O2-C3-C4 178°; O2-C3-C4-C5 -78°; C3-C4-C5-C6 -77°; C4-C5-C6-O7 2°; C4-C5-C8-O9 56°; hydrogen bond O9-H···O2 1.97 Å | 3.44
- 4: C1-O2-C3-C4 179°; O2-C3-C4-C5 -59°; C3-C4-C5-C6 167°; C4-C5-C6-O7 127°; C4-C5-C8-O9 176°; hydrogen bond O9-H···O7 2.16 Å | 5.95
- 5: C1-O2-C3-C4 175°; O2-C3-C4-C5 -79°; C3-C4-C5-C6 -74°; C4-C5-C6-O7 120°; C4-C5-C8-O9 53°; hydrogen bond O9-H···O2 2.01 Å | 6.70